## Computed deprotonation enthalpies (gas phase, 298.15 K, machine-learned potential, ±1.9 kJ/mol)

### CCCC=CCCO

{"ion_formed": "CCCC=CCC[O-]", "atom": "O", "deprotonation_enthalpy_kj_per_mol": 1565}

### CSc1coc(N)n1

{"ion_formed": "CSc1coc([NH-])n1", "atom": "N", "deprotonation_enthalpy_kj_per_mol": 1473}

### C#CC(O)C(=O)OCF

{"ion_formed": "C#C[C-](O)C(=O)OCF", "atom": "C", "deprotonation_enthalpy_kj_per_mol": 1438}
{"ion_formed": "C#CC([O-])C(=O)OCF", "atom": "O", "deprotonation_enthalpy_kj_per_mol": 1486}
{"ion_formed": "[C-]#CC(O)C(=O)OCF", "atom": "C", "deprotonation_enthalpy_kj_per_mol": 1521}